Enthalpies of homolysis, calculated (isolated molecules, 298.15 K, from a machine-learned potential, ±0.02 eV)

**CC#CS**

| bond | radicals formed | enthalpy of homolysis (eV) |
| --- | --- | --- |
| S-H | CC#C[S] + [H] | 3.224 |
| C-H | [CH2]C#CS + [H] | 3.870 |
| C-S | [C]#CC + [SH] | 4.655 |
| C-C | [CH3] + [C]#CS | 5.080 |

**CNC(=O)CNC(C)=O**

| bond | radicals formed | enthalpy of homolysis (eV) |
| --- | --- | --- |
| C-C | CN[C]=O + [CH2]NC(C)=O | 3.612 |
| C-H | CNC(=O)[CH]NC(C)=O + [H] | 3.694 |
| C-C | CNC(=O)CN[C]=O + [CH3] | 3.894 |
| C-H | [CH2]NC(=O)CNC(C)=O + [H] | 4.036 |
| C-N | [CH2]C(=O)NC + CC([NH])=O | 4.084 |
| C-N | CNC(=O)C[NH] + C[C]=O | 4.161 |
| C-N | [CH3] + CC(=O)NCC([NH])=O | 4.191 |
| C-H | [CH2]C(=O)NCC(=O)NC + [H] | 4.272 |
| C-N | C[NH] + CC(=O)NC[C]=O | 4.327 |
| N-H | CNC(=O)C[N]C(C)=O + [H] | 4.699 |
| N-H | C[N]C(=O)CNC(C)=O + [H] | 4.704 |

**O=C(C=CCO)C1CC1**

| bond | radicals formed | enthalpy of homolysis (eV) |
| --- | --- | --- |
| C-H | O=C(C=C[CH]O)C1CC1 + [H] | 3.290 |
| C-O | [CH2]C=CC(=O)C1CC1 + [OH] | 3.296 |
| C-C | O=[C]C=CCO + [CH]1CC1 | 4.130 |
| C-C | O=[C]C1CC1 + [CH]=CCO | 4.207 |
| C-C | [CH]=CC(=O)C1CC1 + [CH2]O | 4.253 |
| C-H | O=C(C=CCO)[C]1CC1 + [H] | 4.562 |
| O-H | [O]CC=CC(=O)C1CC1 + [H] | 4.569 |
| C-H | O=C(C=[C]CO)C1CC1 + [H] | 4.593 |
| C-H | O=C([C]=CCO)C1CC1 + [H] | 4.714 |
| C-H | O=C(C=CCO)C1[CH]C1 + [H] | 4.753 |